## Conformers (computed, isolated molecules, atoms numbered as in the SMILES, hydrogens last, machine-learned potential, ±0.004 eV)

### CO[C@]1(C(F)F)N[C@@H](N)[C@@H]1C(C)=O

conformer	shape	relative energy (eV)
1	C1-O2-C3-C4 164°; O2-C3-C4-F5 -176°; N7-C8-N9-H20 73°; C8-C10-C11-C12 -169°	0.000
2	C1-O2-C3-C4 156°; O2-C3-C4-F5 168°; N7-C8-N9-H20 -166°; C8-C10-C11-C12 -172°	0.017
3	C1-O2-C3-C4 83°; O2-C3-C4-F5 -180°; N7-C8-N9-H20 73°; C8-C10-C11-C12 -177°	0.049
4	C1-O2-C3-C4 86°; O2-C3-C4-F5 -73°; N7-C8-N9-H20 -167°; C8-C10-C11-C12 -48°	0.092
5	C1-O2-C3-C4 -49°; O2-C3-C4-F5 -61°; N7-C8-N9-H20 -76°; C8-C10-C11-C12 -18°	0.157

### CO[C@]1(C(F)F)Nc2n[nH]cc2[C@H]1N

conformer	shape	relative energy (eV)
1	C1-O2-C3-C4 164°; O2-C3-C4-F5 -70°; C12-C13-N14-H23 -178°	0.000
2	C1-O2-C3-C4 79°; O2-C3-C4-F5 -71°; C12-C13-N14-H23 -178°	0.048
3	C1-O2-C3-C4 165°; O2-C3-C4-F5 179°; C12-C13-N14-H23 177°	0.064
4	C1-O2-C3-C4 66°; O2-C3-C4-F5 43°; C12-C13-N14-H23 -41°	0.068
5	C1-O2-C3-C4 -54°; O2-C3-C4-F5 -46°; C12-C13-N14-H23 49°	0.080

### CO[C@]1(C(N)=O)[C@H](NO)C[C@H]2CC[C@H]21

conformer	shape	relative energy (eV)
1	C1-O2-C3-C4 -49°; O2-C3-C4-N5 -78°; C3-C4-N5-H18 -2°; C3-C7-N8-O9 -175°; C7-N8-O9-H22 -126°	0.000
2	C1-O2-C3-C4 -49°; O2-C3-C4-N5 -75°; C3-C4-N5-H18 -6°; C3-C7-N8-O9 -80°; C7-N8-O9-H22 67°; hydrogen bond O9-H···O2 1.96 Å	0.031
3	C1-O2-C3-C4 -161°; O2-C3-C4-N5 18°; C3-C4-N5-H18 -171°; C3-C7-N8-O9 57°; C7-N8-O9-H22 114°	0.144
4	C1-O2-C3-C4 -51°; O2-C3-C4-N5 115°; C3-C4-N5-H18 9°; C3-C7-N8-O9 81°; C7-N8-O9-H22 -59°; hydrogen bond O9-H···O6 1.83 Å	0.168

### CO[C@]1(C(N)=O)[C@H](NO)C[C@@H]2CC[C@@H]21

conformer	shape	relative energy (eV)
1	C1-O2-C3-C4 -75°; O2-C3-C4-N5 -26°; C3-C4-N5-H18 -174°; C3-C7-N8-O9 165°; C7-N8-O9-H22 124°	0.000
2	C1-O2-C3-C4 -74°; O2-C3-C4-N5 -27°; C3-C4-N5-H18 -173°; C3-C7-N8-O9 84°; C7-N8-O9-H22 -85°; hydrogen bond O9-H···O2 2.09 Å	0.008
3	C1-O2-C3-C4 -64°; O2-C3-C4-N5 -32°; C3-C4-N5-H18 -167°; C3-C7-N8-O9 67°; C7-N8-O9-H22 124°; hydrogen bond N5-H···O9 2.14 Å	0.021
4	C1-O2-C3-C4 -55°; O2-C3-C4-N5 -57°; C3-C4-N5-H18 -174°; C3-C7-N8-O9 -177°; C7-N8-O9-H22 -125°	0.035
5	C1-O2-C3-C4 -57°; O2-C3-C4-N5 -55°; C3-C4-N5-H18 -15°; C3-C7-N8-O9 -82°; C7-N8-O9-H22 77°; hydrogen bond O9-H···O2 2.00 Å	0.036

### COC1(C(N)=O)CCC1

conformer	shape	relative energy (eV)
1	C1-O2-C3-C4 74°; O2-C3-C4-N5 29°; C3-C4-N5-H13 -3°	0.000
2	C1-O2-C3-C4 -72°; O2-C3-C4-N5 -28°; C3-C4-N5-H13 -174°	0.061
3	C1-O2-C3-C4 180°; O2-C3-C4-N5 0°; C3-C4-N5-H13 0°	0.091
4	C1-O2-C3-C4 65°; O2-C3-C4-N5 -157°; C3-C4-N5-H13 -179°	0.233

### CO[C@]1(C(N)=O)CCN(CCO)C1

conformer	shape	relative energy (eV)
1	C1-O2-C3-C4 -171°; O2-C3-C4-N5 6°; C3-C4-N5-H17 -5°; C8-N9-C10-C11 -167°; N9-C10-C11-O12 52°; hydrogen bond O12-H···N9 2.17 Å	0.000
2	C1-O2-C3-C4 -80°; O2-C3-C4-N5 -18°; C3-C4-N5-H17 -172°; C8-N9-C10-C11 -74°; N9-C10-C11-O12 -53°; hydrogen bond O12-H···N9 2.19 Å	0.063
3	C1-O2-C3-C4 -68°; O2-C3-C4-N5 -37°; C3-C4-N5-H17 -180°; C8-N9-C10-C11 168°; N9-C10-C11-O12 -54°; hydrogen bond O12-H···N9 2.28 Å	0.065
4	C1-O2-C3-C4 -65°; O2-C3-C4-N5 169°; C3-C4-N5-H17 170°; C8-N9-C10-C11 171°; N9-C10-C11-O12 -60°; hydrogen bond N5-H···N9 2.26 Å	0.147